**Geometry (calculated, isolated molecules, Å, at the energy minimum)**

19
C5H9NO3S
H 1.597 1.291 -1.278
H -1.627 -1.049 1.148
C 2.303 0.385 1.200
O 1.063 -1.782 0.368
C -2.086 -1.232 0.181
H -2.221 -2.297 0.018
H 2.976 1.172 0.862
S 2.044 -0.785 -0.134
H -3.052 -0.732 0.153
C 1.087 0.333 -1.216
H -1.983 2.469 0.736
C -0.296 0.466 -0.675
O -1.908 1.586 0.368
H 1.346 0.797 1.514
H 1.052 -0.149 -2.191
H 2.761 -0.178 2.009
C -1.233 -0.698 -0.929
O -1.237 -1.161 -2.048
N -0.585 1.563 -0.084
SMILES: CC(=O)/C(C[S@@](C)=O)=N\O

33
C14H14N2O2S
S 1.364 -2.280 -2.206
C 1.713 3.229 0.687
H 1.644 -0.580 -0.473
H -0.564 -2.947 2.259
N 0.768 -0.235 -0.113
H 1.940 -3.351 -2.764
H -1.704 5.055 -0.218
C 0.654 1.178 0.024
H -2.067 1.738 -1.808
O -1.030 -0.807 1.153
C 0.560 3.921 0.335
H 2.566 3.758 1.089
H -1.895 4.060 -1.657
C 0.277 -4.742 1.400
H 2.633 1.292 0.840
H -1.385 0.181 -1.364
C 0.321 -2.574 0.360
H 1.213 -6.274 0.212
N 1.261 -4.479 -0.770
H -2.668 3.570 -0.156
C 0.937 -5.231 0.282
C 1.757 1.853 0.541
H -2.435 0.443 0.637
C -0.498 1.863 -0.369
C -0.544 3.256 -0.189
C -0.039 -3.395 1.427
H 0.516 4.994 0.465
C 0.958 -3.179 -0.735
C -0.051 -1.129 0.496
O -2.760 1.028 -0.058
C -1.775 4.030 -0.573
H 0.018 -5.398 2.217
C -1.685 1.155 -0.971
SMILES: Cc1cccc(NC(=O)c2cccnc2S)c1CO

21
C4H12N2O2S
H 0.376 3.030 1.261
H -0.984 -0.977 1.358
C 0.455 -0.753 -0.925
H 2.009 -1.656 0.242
O -1.520 1.690 -1.371
C 1.144 -1.978 -0.341
H 1.525 -2.589 -1.166
C -0.547 2.936 0.696
H -0.430 -1.047 -1.494
N -1.138 -0.066 0.940
H 0.763 -3.481 0.997
H -0.489 -3.150 0.024
O 0.906 2.230 -1.346
S -0.283 1.827 -0.650
H -0.813 3.887 0.240
H 0.879 0.439 0.821
N 0.257 -2.723 0.559
C 0.036 0.251 0.150
H -1.934 -0.151 0.317
H -1.354 2.552 1.310
H 1.143 -0.271 -1.621
SMILES: CS(=O)(=O)[C@@H](N)CCN

29
C12H13BO3
H 0.755 -7.216 0.684
C 1.079 3.236 -1.448
H -0.988 6.380 -2.337
H -0.067 0.861 -1.338
H -0.719 -4.118 3.145
C -0.981 4.497 -1.325
C -0.621 0.248 0.628
C -0.234 3.367 -1.012
H 2.660 4.151 -2.563
H -1.011 0.591 1.578
C -0.408 5.502 -2.091
C -0.303 -1.149 0.467
O -0.850 2.428 -0.220
H 1.345 6.163 -3.146
C 1.639 4.248 -2.224
H 1.664 2.371 -1.169
B 0.054 -5.914 1.929
C 0.902 5.380 -2.548
H 0.091 -1.463 -0.495
H -0.864 -1.777 2.396
C -0.141 -3.472 1.250
O 0.574 -6.275 0.721
H 0.266 -3.756 0.284
O -0.123 -6.902 2.861
H -1.997 4.568 -0.965
H -0.490 -6.580 3.684
C -0.308 -4.428 2.186
C -0.466 -2.077 1.432
C -0.458 1.132 -0.364
SMILES: OB(O)/C=C/C=C/C=C/Oc1ccccc1